**Reaction thermochemistry, calculated (isolated molecules, 298.15 K, ±0.03 eV)**

reaction	reaction enthalpy (eV)	ΔG (eV)	log10 K
Clc1cnc2csnc2c1 + Cl (hydrogen chloride) → c1cnc2csnc2c1 + ClCl (chlorine)	1.225	1.207	-20.4
O=[N+]([O-])c1snc2cccnc12 + O (water) → c1cnc2csnc2c1 + O[N+](=O)[O-] (nitric acid)	0.841	0.793	-13.4
Clc1ccnc2csnc12 + Cl (hydrogen chloride) → c1cnc2csnc2c1 + ClCl (chlorine)	1.212	1.192	-20.1
O=[N+]([O-])c1ccc2nscc2n1 + O (water) → c1cnc2csnc2c1 + O[N+](=O)[O-] (nitric acid)	1.215	1.159	-19.6
O=[N+]([O-])c1ccc2n[nH]nc2n1 + O (water) → c1cnc2n[nH]nc2c1 + O[N+](=O)[O-] (nitric acid)	1.182	1.126	-19.0
O=[N+]([O-])c1cnc2n[nH]nc2c1 + O (water) → c1cnc2n[nH]nc2c1 + O[N+](=O)[O-] (nitric acid)	1.177	1.122	-19.0
Clc1cnc2n[nH]nc2c1 + Cl (hydrogen chloride) → c1cnc2n[nH]nc2c1 + ClCl (chlorine)	1.206	1.187	-20.1
Clc1ccnc2n[nH]nc12 + Cl (hydrogen chloride) → c1cnc2n[nH]nc2c1 + ClCl (chlorine)	1.205	1.186	-20.0
O=[N+]([O-])c1nc2ncccc2[nH]1 + O (water) → c1cnc2nc[nH]c2c1 + O[N+](=O)[O-] (nitric acid)	1.074	1.016	-17.2
Clc1ccnc2nc[nH]c12 + Cl (hydrogen chloride) → c1cnc2nc[nH]c2c1 + ClCl (chlorine)	1.284	1.265	-21.4
O=[N+]([O-])c1ccc2[nH]cnc2n1 + O (water) → c1cnc2nc[nH]c2c1 + O[N+](=O)[O-] (nitric acid)	1.258	1.201	-20.3
Clc1cnc2nc[nH]c2c1 + Cl (hydrogen chloride) → c1cnc2nc[nH]c2c1 + ClCl (chlorine)	1.218	1.199	-20.3